**Enthalpies of homolysis, computed (gas phase, 298.15 K, ±0.6 kcal/mol)**

CC(=O)CC1C(=O)NC1c1ccc(F)cc1:

bond  radicals formed                                         enthalpy of homolysis (kcal/mol)
C-C   acetyl radical (C[C]=O) + [CH2]C1C(=O)NC1c1ccc(F)cc1    85.4
C-C   methyl radical ([CH3]) + O=[C]CC1C(=O)NC1c1ccc(F)cc1    86.6
C-C   [CH2]C(C)=O + O=C1[CH]C(c2ccc(F)cc2)N1                  88.1
C-H   CC(=O)CC1[C](c2ccc(F)cc2)NC1=O + hydrogen atom ([H])    88.3
C-H   CC(=O)[CH]C1C(=O)NC1c1ccc(F)cc1 + hydrogen atom ([H])   93.7
C-H   [CH2]C(=O)CC1C(=O)NC1c1ccc(F)cc1 + hydrogen atom ([H])  97.5
C-H   CC(=O)C[C]1C(=O)NC1c1ccc(F)cc1 + hydrogen atom ([H])    98.7
C-C   CC(=O)CC1[CH]NC1=O + Fc1cc[c]cc1                        105.1
N-H   CC(=O)CC1C(=O)[N]C1c1ccc(F)cc1 + hydrogen atom ([H])    109.8
C-H   CC(=O)CC1C(=O)NC1c1[c]cc(F)cc1 + hydrogen atom ([H])    113.3
C-H   CC(=O)CC1C(=O)NC1c1c[c]c(F)cc1 + hydrogen atom ([H])    115.2
C-F   CC(=O)CC1C(=O)NC1c1cc[c]cc1 + fluorine atom ([F])       126.5

CC(=O)CC1CC(=O)N1:

bond  radicals formed                              enthalpy of homolysis (kcal/mol)
C-C   acetyl radical (C[C]=O) + [CH2]C1CC(=O)N1    84.5
C-C   [CH2]C(C)=O + O=C1C[CH]N1                    85.1
C-C   methyl radical ([CH3]) + O=[C]CC1CC(=O)N1    85.9
C-H   CC(=O)[CH]C1CC(=O)N1 + hydrogen atom ([H])   94.1
C-H   [CH2]C(=O)CC1CC(=O)N1 + hydrogen atom ([H])  96.4
C-H   CC(=O)C[C]1CC(=O)N1 + hydrogen atom ([H])    97.3
C-H   CC(=O)CC1[CH]C(=O)N1 + hydrogen atom ([H])   101.2
N-H   CC(=O)CC1CC(=O)[N]1 + hydrogen atom ([H])    109.4